**Computed reaction enthalpies from bond strengths (gas phase, 298.15 K, bond dissociation enthalpies in kJ/mol, from a machine-learned potential, ±2 kJ/mol)**

CC(C)(Cl)CN + methane (C) -> CC(C)(C)Cl + methylamine (CN): ΔH 21.6 kJ/mol
  broken: C-C in CC(C)(Cl)CN 338.9, C-H in methane (C) 438.0
  formed: C-C in CC(C)(C)Cl 367.5, C-H in methylamine (CN) 387.8

CC(C)(Cl)CS(C)(=O)=O + water (O) -> methanol (CO) + CC(Cl)CS(C)(=O)=O: ΔH 70.6 kJ/mol
  broken: C-C in CC(C)(Cl)CS(C)(=O)=O 351.0, O-H in water (O) 496.4
  formed: C-O in methanol (CO) 384.1, C-H in CC(Cl)CS(C)(=O)=O 392.7

CC(C)(Cl)Cc1ccccc1 + chlorine (ClCl) -> CC(C)(Cl)Cc1cccc(Cl)c1 + hydrogen chloride (Cl): ΔH -123.3 kJ/mol
  broken: C-H in CC(C)(Cl)Cc1ccccc1 471.1, Cl-Cl in chlorine (ClCl) 242.0
  formed: C-Cl in CC(C)(Cl)Cc1cccc(Cl)c1 405.3, H-Cl in hydrogen chloride (Cl) 431.1